Relaxed molecules, calculated positions (nm). Atoms in the order of the SMILES, hydrogens last

OCCCC(F)F:

15
OCCCC(F)F
O 0.0356 0.1629 -0.1605
C -0.0359 0.1677 -0.0376
C 0.0130 0.0536 0.0487
C -0.0153 -0.0818 -0.0148
C 0.0371 -0.1951 0.0683
F -0.0238 -0.1967 0.1904
F 0.0089 -0.3142 0.0090
H 0.0038 0.2331 -0.2173
H -0.1434 0.1574 -0.0553
H -0.0185 0.2629 0.0131
H 0.1204 0.0657 0.0646
H -0.0354 0.0599 0.1462
H -0.1226 -0.0970 -0.0276
H 0.0314 -0.0875 -0.1130
H 0.1446 -0.1912 0.0857

CN(C)[SiH2]CCN:

21
CN(C)[SiH2]CCN
C -0.0612 0.0390 -0.1802
N -0.0876 -0.0431 -0.0630
C -0.2171 -0.1086 -0.0712
Si 0.0438 -0.1273 0.0104
C 0.1791 -0.0105 0.0644
C 0.1374 0.0965 0.1649
N 0.0491 0.1942 0.1011
H -0.0583 -0.0203 -0.2725
H 0.0333 0.0917 -0.1691
H -0.1397 0.1142 -0.1913
H -0.2246 -0.1758 -0.1576
H -0.2961 -0.0338 -0.0804
H -0.2356 -0.1668 0.0190
H 0.1051 -0.2294 -0.0788
H -0.0140 -0.1976 0.1270
H 0.2242 0.0377 -0.0227
H 0.2571 -0.0736 0.1083
H 0.2257 0.1501 0.2001
H 0.0924 0.0483 0.2527
H 0.0239 0.2669 0.1667
H -0.0366 0.1485 0.0722